Calculated conformers (gas phase, atoms numbered as in the SMILES, hydrogens last, from a machine-learned potential, ±0.1 kcal/mol)

**NC(=O)[C@H]1CCC=C[C@H]1Cc1ccccc1**

conformer: shape | energy above the lowest (kcal/mol)
1: H17-N1-C2-O3 9°; N1-C2-C4-C5 166°; C8-C9-C10-C11 -60°; C9-C10-C11-C12 98° | 0.00
2: H17-N1-C2-O3 -163°; N1-C2-C4-C5 161°; C8-C9-C10-C11 -153°; C9-C10-C11-C12 -115° | 0.03
3: H17-N1-C2-O3 -10°; N1-C2-C4-C5 85°; C8-C9-C10-C11 177°; C9-C10-C11-C12 -111° | 0.23
4: H17-N1-C2-O3 -179°; N1-C2-C4-C5 -81°; C8-C9-C10-C11 -62°; C9-C10-C11-C12 -71° | 0.68

**NC(=O)[C@H]1CCC=C[C@@H]1Cc1ccccc1**

1: H17-N1-C2-O3 -156°; N1-C2-C4-C5 107°; C8-C9-C10-C11 -175°; C9-C10-C11-C12 116° | 0.00
2: H17-N1-C2-O3 -6°; N1-C2-C4-C5 102°; C8-C9-C10-C11 -74°; C9-C10-C11-C12 71° | 0.17
3: H17-N1-C2-O3 2°; N1-C2-C4-C5 101°; C8-C9-C10-C11 67°; C9-C10-C11-C12 -106° | 0.20

**NC(=O)[C@H]1CCC=C[C@@H]1Oc1ccccc1**

1: H17-N1-C2-O3 -10°; N1-C2-C4-C5 171°; C8-C9-O10-C11 80°; C9-O10-C11-C12 179° | 0.00
2: H17-N1-C2-O3 -12°; N1-C2-C4-C5 129°; C8-C9-O10-C11 78°; C9-O10-C11-C12 1° | 0.50
3: H17-N1-C2-O3 -163°; N1-C2-C4-C5 142°; C8-C9-O10-C11 132°; C9-O10-C11-C12 21° | 0.83
4: H17-N1-C2-O3 -9°; N1-C2-C4-C5 173°; C8-C9-O10-C11 77°; C9-O10-C11-C12 -122° | 1.06
5: H17-N1-C2-O3 -164°; N1-C2-C4-C5 109°; C8-C9-O10-C11 92°; C9-O10-C11-C12 57° | 1.16